**Reaction energies (calculated, gas phase, 298.15 K, ±3 kJ/mol)**

{"reaction": "NCCNC(=O)NCC(F)(F)F + C = CC(F)(F)F + CNC(=O)NCCN", "type": "exchange of groups with methane", "reaction_enthalpy_kj_per_mol": 9.0, "delta_g_kj_per_mol": -0.1}
{"reaction": "NCCNC(=O)NCC(F)(F)F + O = NCC(F)(F)F + NCCNC(=O)O", "type": "hydrolysis of the C(=O)-N bond", "reaction_enthalpy_kj_per_mol": 8.3, "delta_g_kj_per_mol": -2.2}
{"reaction": "NCCNC(=O)NCC(F)(F)F + ClCl = NCC(Cl)NC(=O)NCC(F)(F)F + Cl", "type": "chlorination of a saturated carbon", "reaction_enthalpy_kj_per_mol": -137.5, "delta_g_kj_per_mol": -137.3}
{"reaction": "NCCNC(=O)NCC(F)(F)F + ClCl = NCCNC(=O)NC(Cl)C(F)(F)F + Cl", "type": "chlorination of a saturated carbon", "reaction_enthalpy_kj_per_mol": -112.2, "delta_g_kj_per_mol": -112.7}
{"reaction": "NCCNC(=O)NCC(F)(F)F + C = CCNC(=O)NCCN + FC(F)F", "type": "exchange of groups with methane", "reaction_enthalpy_kj_per_mol": 37.1, "delta_g_kj_per_mol": 27.5}
{"reaction": "NCCNC(=O)NCC(F)(F)F + O = NCCN + O=C(O)NCC(F)(F)F", "type": "hydrolysis of the C(=O)-N bond", "reaction_enthalpy_kj_per_mol": 25.0, "delta_g_kj_per_mol": 14.5}
{"reaction": "CS(=O)c1cccc(C=Cc2ccc(F)cc2)c1 + Br = CS(=O)c1cccc(CC(Br)c2ccc(F)cc2)c1", "type": "addition of hydrogen bromide to the C=C bond", "reaction_enthalpy_kj_per_mol": -55.8, "delta_g_kj_per_mol": -6.9}
{"reaction": "CS(=O)c1cccc(C=Cc2ccc(F)cc2)c1 + [H][H] = CS(=O)c1cccc(CCc2ccc(F)cc2)c1", "type": "hydrogenation of the C=C bond", "reaction_enthalpy_kj_per_mol": -107.0, "delta_g_kj_per_mol": -67.3}
{"reaction": "CS(=O)c1cccc(C=Cc2ccc(F)cc2)c1 + O = CS(=O)c1cccc(CC(O)c2ccc(F)cc2)c1", "type": "addition of water to the C=C bond", "reaction_enthalpy_kj_per_mol": -28.1, "delta_g_kj_per_mol": 23.1}
{"reaction": "CS(=O)c1cccc(C=Cc2ccc(F)cc2)c1 + C=CC=C = CS(=O)c1cccc(C2CC=CCC2c2ccc(F)cc2)c1", "type": "Diels-Alder reaction with 1,3-butadiene", "reaction_enthalpy_kj_per_mol": -150.7, "delta_g_kj_per_mol": -84.9}
{"reaction": "CS(=O)c1cccc(C=Cc2ccc(F)cc2)c1 + ClCl = O=S(CCl)c1cccc(C=Cc2ccc(F)cc2)c1 + Cl", "type": "chlorination of a saturated carbon", "reaction_enthalpy_kj_per_mol": -103.4, "delta_g_kj_per_mol": -99.5}
{"reaction": "CS(=O)c1cccc(C=Cc2ccc(F)cc2)c1 + C = C=Cc1cccc(S(C)=O)c1 + Cc1ccc(F)cc1", "type": "exchange of groups with methane", "reaction_enthalpy_kj_per_mol": 32.8, "delta_g_kj_per_mol": 18.6}
{"reaction": "CS(=O)c1cccc(C=Cc2ccc(F)cc2)c1 + O[N+](=O)[O-] = CS(=O)c1cccc(C=Cc2ccc(F)cc2)c1[N+](=O)[O-] + O", "type": "nitration of the aromatic ring with nitric acid", "reaction_enthalpy_kj_per_mol": -102.6, "delta_g_kj_per_mol": -92.6}
{"reaction": "CS(=O)c1cccc(C=Cc2ccc(F)cc2)c1 + BrBr = CS(=O)c1cccc(C(Br)C(Br)c2ccc(F)cc2)c1", "type": "addition of bromine to the C=C bond", "reaction_enthalpy_kj_per_mol": -93.5, "delta_g_kj_per_mol": -40.2}
{"reaction": "CC(=O)CC(=O)N(C)CC(N)=O + O = CC(=O)CC(=O)N(C)CC(=O)O + N", "type": "hydrolysis of the C(=O)-N bond", "reaction_enthalpy_kj_per_mol": 10.8, "delta_g_kj_per_mol": 11.4}
{"reaction": "CC(=O)CC(=O)N(C)CC(N)=O + NO = CC(CC(=O)N(C)CC(N)=O)=NO + O", "type": "oxime formation", "reaction_enthalpy_kj_per_mol": -46.1, "delta_g_kj_per_mol": -38.7}
{"reaction": "CC(=O)CC(=O)N(C)CC(N)=O + [H][H] = CC(O)CC(=O)N(C)CC(N)=O", "type": "hydrogenation of the C=O bond", "reaction_enthalpy_kj_per_mol": -70.1, "delta_g_kj_per_mol": -31.1}
{"reaction": "CC(=O)CC(=O)N(C)CC(N)=O + C = CCN(C)C(=O)CC(C)=O + NC=O", "type": "exchange of groups with methane", "reaction_enthalpy_kj_per_mol": 42.3, "delta_g_kj_per_mol": 29.7}
{"reaction": "CC(=O)CC(=O)N(C)CC(N)=O + C#N = CN(CC(N)=O)C(=O)CC(C)(O)C#N", "type": "addition of hydrogen cyanide to the carbonyl group", "reaction_enthalpy_kj_per_mol": -56.6, "delta_g_kj_per_mol": -5.3}
{"reaction": "CC(=O)CC(=O)N(C)CC(N)=O + CO = COC(C)(O)CC(=O)N(C)CC(N)=O", "type": "addition of methanol to the carbonyl group", "reaction_enthalpy_kj_per_mol": -51.7, "delta_g_kj_per_mol": 7.8}
{"reaction": "CC(=O)CC(=O)N(C)CC(N)=O + ClCl = CN(CC(N)=O)C(=O)CC(=O)CCl + Cl", "type": "chlorination of a saturated carbon", "reaction_enthalpy_kj_per_mol": -103.5, "delta_g_kj_per_mol": -99.8}
{"reaction": "CC(=O)CC(=O)N(C)CC(N)=O + O = CC(=O)CC(=O)O + CNCC(N)=O", "type": "hydrolysis of the C(=O)-N bond", "reaction_enthalpy_kj_per_mol": 32.4, "delta_g_kj_per_mol": 23.6}
{"reaction": "ClC1COC(Cc2ccccc2)C1 + ClCl = Clc1ccccc1CC1CC(Cl)CO1 + Cl", "type": "chlorination of the aromatic ring", "reaction_enthalpy_kj_per_mol": -123.8, "delta_g_kj_per_mol": -120.2}
{"reaction": "ClC1COC(Cc2ccccc2)C1 = C1=COC(Cc2ccccc2)C1 + Cl", "type": "loss of hydrogen chloride", "reaction_enthalpy_kj_per_mol": 50.7, "delta_g_kj_per_mol": 1.8}
{"reaction": "ClC1COC(Cc2ccccc2)C1 + O[N+](=O)[O-] = O=[N+]([O-])c1cccc(CC2CC(Cl)CO2)c1 + O", "type": "nitration of the aromatic ring with nitric acid", "reaction_enthalpy_kj_per_mol": -129.3, "delta_g_kj_per_mol": -123.0}
{"reaction": "ClC1COC(Cc2ccccc2)C1 + O[N+](=O)[O-] = O=[N+]([O-])c1ccccc1CC1CC(Cl)CO1 + O", "type": "nitration of the aromatic ring with nitric acid", "reaction_enthalpy_kj_per_mol": -117.6, "delta_g_kj_per_mol": -109.8}
{"reaction": "ClC1COC(Cc2ccccc2)C1 + O = OC1COC(Cc2ccccc2)C1 + Cl", "type": "exchange of chlorine for hydroxyl", "reaction_enthalpy_kj_per_mol": 13.3, "delta_g_kj_per_mol": 16.8}
{"reaction": "ClC1COC(Cc2ccccc2)C1 = C1=CC(Cc2ccccc2)OC1 + Cl", "type": "loss of hydrogen chloride", "reaction_enthalpy_kj_per_mol": 62.2, "delta_g_kj_per_mol": 14.7}
{"reaction": "ClC1COC(Cc2ccccc2)C1 + ClCl = ClC1CC(Cc2ccccc2)OC1Cl + Cl", "type": "chlorination of a saturated carbon", "reaction_enthalpy_kj_per_mol": -142.8, "delta_g_kj_per_mol": -140.4}
{"reaction": "ClC1COC(Cc2ccccc2)C1 + C = CC1CC(Cl)CO1 + Cc1ccccc1", "type": "exchange of groups with methane", "reaction_enthalpy_kj_per_mol": 15.3, "delta_g_kj_per_mol": 0.0}
{"reaction": "CC(C)C1CCC(=O)C(O)C1 + C = CC + CCC1CCC(=O)C(O)C1", "type": "exchange of groups with methane", "reaction_enthalpy_kj_per_mol": 12.7, "delta_g_kj_per_mol": 7.7}
{"reaction": "CC(C)C1CCC(=O)C(O)C1 + C#N = CC(C)C1CCC(O)(C#N)C(O)C1", "type": "addition of hydrogen cyanide to the carbonyl group", "reaction_enthalpy_kj_per_mol": -53.7, "delta_g_kj_per_mol": -5.4}
{"reaction": "CC(C)C1CCC(=O)C(O)C1 = CC(C)C1CCC(=O)C(=O)C1 + [H][H]", "type": "loss of hydrogen from the alcohol", "reaction_enthalpy_kj_per_mol": 105.3, "delta_g_kj_per_mol": 65.9}
{"reaction": "CC(C)C1CCC(=O)C(O)C1 + NO = CC(C)C1CCC(=NO)C(O)C1 + O", "type": "oxime formation", "reaction_enthalpy_kj_per_mol": -39.8, "delta_g_kj_per_mol": -33.5}
{"reaction": "CC(C)C1CCC(=O)C(O)C1 + CN = CN=C1CCC(C(C)C)CC1O + O", "type": "imine formation with methylamine", "reaction_enthalpy_kj_per_mol": -6.5, "delta_g_kj_per_mol": -2.2}
{"reaction": "CC(C)C1CCC(=O)C(O)C1 = CC(C)C1C=CC(=O)CC1 + O", "type": "loss of water", "reaction_enthalpy_kj_per_mol": 37.0, "delta_g_kj_per_mol": -11.4}
{"reaction": "CC(C)C1CCC(=O)C(O)C1 + CO = COC1(O)CCC(C(C)C)CC1O", "type": "addition of methanol to the carbonyl group", "reaction_enthalpy_kj_per_mol": -48.2, "delta_g_kj_per_mol": 8.2}
{"reaction": "CC(C)C1CCC(=O)C(O)C1 + ClCl = CC(C)C1CCC(=O)C(O)C1Cl + Cl", "type": "chlorination of a saturated carbon", "reaction_enthalpy_kj_per_mol": -126.3, "delta_g_kj_per_mol": -122.6}
{"reaction": "O=C(O)c1cccc2cc(S)[nH]c12 + O[N+](=O)[O-] = O=C(O)c1cccc2c([N+](=O)[O-])c(S)[nH]c12 + O", "type": "nitration of the aromatic ring with nitric acid", "reaction_enthalpy_kj_per_mol": -134.0, "delta_g_kj_per_mol": -124.8}
{"reaction": "O=C(O)c1cccc2cc(S)[nH]c12 + ClCl = O=C(O)c1c(Cl)ccc2cc(S)[nH]c12 + Cl", "type": "chlorination of the aromatic ring", "reaction_enthalpy_kj_per_mol": -92.6, "delta_g_kj_per_mol": -91.8}
{"reaction": "O=C(O)c1cccc2cc(S)[nH]c12 + C = Cc1cccc2cc(S)[nH]c12 + O=CO", "type": "exchange of groups with methane", "reaction_enthalpy_kj_per_mol": 56.6, "delta_g_kj_per_mol": 45.6}
{"reaction": "O=C(O)c1cccc2cc(S)[nH]c12 + CN = CNC(=O)c1cccc2cc(S)[nH]c12 + O", "type": "condensation of the acid with methylamine", "reaction_enthalpy_kj_per_mol": -26.1, "delta_g_kj_per_mol": -23.9}
{"reaction": "O=C(O)c1cccc2cc(S)[nH]c12 + O[N+](=O)[O-] = O=C(O)c1ccc([N+](=O)[O-])c2cc(S)[nH]c12 + O", "type": "nitration of the aromatic ring with nitric acid", "reaction_enthalpy_kj_per_mol": -122.2, "delta_g_kj_per_mol": -116.6}
{"reaction": "O=C(O)c1cccc2cc(S)[nH]c12 + CO = COC(=O)c1cccc2cc(S)[nH]c12 + O", "type": "esterification with methanol", "reaction_enthalpy_kj_per_mol": -20.7, "delta_g_kj_per_mol": -15.8}
{"reaction": "O=C(O)c1cccc2cc(S)[nH]c12 + ClCl = O=C(O)c1cc(Cl)cc2cc(S)[nH]c12 + Cl", "type": "chlorination of the aromatic ring", "reaction_enthalpy_kj_per_mol": -119.0, "delta_g_kj_per_mol": -117.2}